Calculated geometry and vibrations of NCC(F)(F)[C@]1(O)CSC[C@@]2(S)O[C@H](N)OC[C@H]12, C9H16F2N2O3S2 (isolated molecules, Å, at the energy minimum):

Vibrational wavenumbers, cm⁻¹: 64, 88, 96, 130, 144, 152, 167, 188, 198, 238, 244, 280, 288, 290, 302, 305, 313, 342, 357, 372, 403, 421, 431, 443, 469, 494, 508, 538, 544, 567, 595, 630, 678, 744, 765, 783, 808, 858, 868, 879, 894, 907, 908, 956, 970, 987, 1012, 1046, 1050, 1082, 1088, 1089, 1120, 1128, 1154, 1166, 1192, 1207, 1231, 1244, 1250, 1256, 1266, 1274, 1297, 1308, 1361, 1372, 1393, 1396, 1404, 1414, 1420, 1441, 1463, 1471, 1488, 1517, 1632, 1676, 2666, 3008, 3048, 3054, 3076, 3078, 3090, 3118, 3128, 3147, 3162, 3502, 3514, 3594, 3599, 3820
Zero-point energy: 168.9 kcal/mol
Entropy at 298.15 K (vibrations below 60 cm^-1 counted as 60): 545.7 J/(mol K)
Rotational constants (GHz): 0.500, 0.320, 0.273

34
NCC(F)(F)[C@]1(O)CSC[C@@]2(S)O[C@H](N)OC[C@H]12
N 0.102 1.169 -3.754
C 0.032 0.421 -2.515
C -1.135 0.805 -1.625
F -2.290 0.729 -2.397
F -1.043 2.114 -1.304
C -1.440 -0.077 -0.380
O -1.983 -1.291 -0.895
C -2.510 0.607 0.488
S -1.920 1.920 1.577
C -0.705 0.945 2.467
C 0.343 0.352 1.537
S 1.266 1.748 0.767
O 1.165 -0.420 2.410
C 2.002 -1.416 1.872
N 3.195 -0.809 1.314
O 1.394 -2.214 0.913
C 0.770 -1.454 -0.123
C -0.309 -0.605 0.530
H -0.755 1.062 -4.279
H 0.207 2.156 -3.556
H -0.039 -0.643 -2.733
H 0.942 0.601 -1.948
H -2.680 -1.060 -1.516
H -3.277 1.053 -0.143
H -2.973 -0.177 1.088
H -0.223 1.602 3.188
H -1.188 0.125 3.001
H 2.366 1.010 0.562
H 2.201 -2.077 2.715
H 3.814 -1.541 0.991
H 3.673 -0.283 2.035
H 0.339 -2.178 -0.806
H 1.518 -0.855 -0.639
H -0.858 -1.318 1.158